## Effects of one substituent (computed, gas phase, 298.15 K, from a machine-learned potential, ±0.02 eV)

### Bond dissociation enthalpy

{"substituent": "phenyl", "molecule": "COC(=O)C(c1ccccc1)c1ccccc1", "product": "COC(=O)C(c1[c]cccc1)c1ccccc1 + [H]", "bond_dissociation_enthalpy_ev": 4.886}
{"substituent": "2-thienyl", "molecule": "COC(=O)C(c1ccccc1)c1cccs1", "product": "COC(=O)C(c1[c]cccc1)c1cccs1 + [H]", "bond_dissociation_enthalpy_ev": 4.891}
{"substituent": "methyl", "molecule": "COC(=O)C(C)c1ccccc1", "product": "COC(=O)C(C)c1[c]cccc1 + [H]", "bond_dissociation_enthalpy_ev": 4.891}
{"substituent": "hydroxy", "molecule": "COC(=O)C(O)c1ccccc1", "product": "COC(=O)C(O)c1[c]cccc1 + [H]", "bond_dissociation_enthalpy_ev": 4.899}
{"substituent": "H", "molecule": "COC(=O)Cc1ccccc1", "product": "COC(=O)Cc1[c]cccc1 + [H]", "bond_dissociation_enthalpy_ev": 4.901}
{"substituent": "cyanomethyl", "molecule": "COC(=O)C(CC#N)c1ccccc1", "product": "COC(=O)C(CC#N)c1[c]cccc1 + [H]", "bond_dissociation_enthalpy_ev": 4.906}
{"substituent": "trifluoromethoxy", "molecule": "COC(=O)C(OC(F)(F)F)c1ccccc1", "product": "COC(=O)C(OC(F)(F)F)c1[c]cccc1 + [H]", "bond_dissociation_enthalpy_ev": 4.914}
{"substituent": "acetamido", "molecule": "COC(=O)C(NC(C)=O)c1ccccc1", "product": "COC(=O)C(NC(C)=O)c1[c]cccc1 + [H]", "bond_dissociation_enthalpy_ev": 4.924}

{"substituent": "ethyl", "molecule": "CCC(N)C(=O)NCC#N", "product": "CCC(N)C(=O)N[CH]C#N + [H]", "bond_dissociation_enthalpy_ev": 3.658}
{"substituent": "dimethylamino", "molecule": "CN(C)C(N)C(=O)NCC#N", "product": "CN(C)C(N)C(=O)N[CH]C#N + [H]", "bond_dissociation_enthalpy_ev": 3.667}
{"substituent": "bromo", "molecule": "N#CCNC(=O)C(N)Br", "product": "N#C[CH]NC(=O)C(N)Br + [H]", "bond_dissociation_enthalpy_ev": 3.670}
{"substituent": "formyl", "molecule": "N#CCNC(=O)C(N)C=O", "product": "N#C[CH]NC(=O)C(N)C=O + [H]", "bond_dissociation_enthalpy_ev": 3.675}
{"substituent": "acetamido", "molecule": "CC(=O)NC(N)C(=O)NCC#N", "product": "CC(=O)NC(N)C(=O)N[CH]C#N + [H]", "bond_dissociation_enthalpy_ev": 3.686}
{"substituent": "fluoro", "molecule": "N#CCNC(=O)C(N)F", "product": "N#C[CH]NC(=O)C(N)F + [H]", "bond_dissociation_enthalpy_ev": 3.686}
{"substituent": "cyano", "molecule": "N#CCNC(=O)C(N)C#N", "product": "N#C[CH]NC(=O)C(N)C#N + [H]", "bond_dissociation_enthalpy_ev": 3.690}
{"substituent": "nitro", "molecule": "N#CCNC(=O)C(N)[N+](=O)[O-]", "product": "N#C[CH]NC(=O)C(N)[N+](=O)[O-] + [H]", "bond_dissociation_enthalpy_ev": 3.715}

### Proton affinity

{"substituent": "trifluoromethoxy", "molecule": "O=C(COC(F)(F)F)OC(=O)CC(F)F", "product": "O=C(COC(F)(F)F)OC(=[OH+])CC(F)F", "proton_affinity_ev": 8.017}
{"substituent": "propynyl", "molecule": "CC#CCC(=O)OC(=O)CC(F)F", "product": "CC#CCC(=O)OC(=[OH+])CC(F)F", "proton_affinity_ev": 8.405}
{"substituent": "H", "molecule": "CC(=O)OC(=O)CC(F)F", "product": "CC(=O)OC(=[OH+])CC(F)F", "proton_affinity_ev": 8.426}
{"substituent": "hydroxymethyl", "molecule": "O=C(CCO)OC(=O)CC(F)F", "product": "O=C(CCO)OC(=[OH+])CC(F)F", "proton_affinity_ev": 8.498}
{"substituent": "4-methylphenyl", "molecule": "Cc1ccc(CC(=O)OC(=O)CC(F)F)cc1", "product": "Cc1ccc(CC(=O)OC(=[OH+])CC(F)F)cc1", "proton_affinity_ev": 8.566}
{"substituent": "tert-butyl", "molecule": "CC(C)(C)CC(=O)OC(=O)CC(F)F", "product": "CC(C)(C)CC(=O)OC(=[OH+])CC(F)F", "proton_affinity_ev": 8.594}